# Tautomers (calculated, gas phase, 298.15 K, from a machine-learned potential, ±0.5 kcal/mol)

tautomer A,tautomer B,ΔH (A to B) (kcal/mol),ΔG (A to B) (kcal/mol)
CN(C)C1CCN(CN)C(=O)C1,CN(C)C1C=C(O)N(CN)CC1,22.4,23.3